Computed conformers (isolated molecules, atoms numbered as in the SMILES, hydrogens last, machine-learned potential, ±0.1 kcal/mol):

**FC(F)(F)[C@@H]1CCO[C@H]1/N=C/c1ccccn1**

conformer,shape,relative energy (kcal/mol)
1,F1-C2-C5-C6 176°; O8-C9-N10-C11 -2°; N10-C11-C12-C13 3°,0.00
2,F1-C2-C5-C6 60°; O8-C9-N10-C11 -4°; N10-C11-C12-C13 2°,0.07
3,F1-C2-C5-C6 52°; O8-C9-N10-C11 -117°; N10-C11-C12-C13 -1°,1.47

**FC(F)(F)[C@@H]1CCOCOC1**

conformer,shape,relative energy (kcal/mol)
1,F1-C2-C5-C6 66°,0.00
2,F1-C2-C5-C6 -65°,1.30
3,F1-C2-C5-C6 69°,2.15
4,F1-C2-C5-C6 -59°,2.97

**FC(F)(F)[C@@H]1CCOCS1**

conformer,shape,relative energy (kcal/mol)
1,F1-C2-C5-C6 66°; C2 on C5 axial,0.00
2,F1-C2-C5-C6 -180°; C2 on C5 equatorial,0.13
3,F1-C2-C5-C6 62°,3.29
4,F1-C2-C5-C6 65°,5.01
5,F1-C2-C5-C6 66°,5.59

**FC(F)(F)[C@@H]1CCSN1**

conformer,shape,relative energy (kcal/mol)
1,F1-C2-C5-C6 -175°,0.00
2,F1-C2-C5-C6 64°,0.61
3,F1-C2-C5-C6 57°,1.82

**FC(F)(F)[C@@H]1CCc2nonc2N1**

conformer,shape,relative energy (kcal/mol)
1,F1-C2-C5-C6 -175°,0.00
2,F1-C2-C5-C6 55°,0.09

**FC(F)(F)C1CNC1**

conformer,shape,relative energy (kcal/mol)
1,F1-C2-C5-C6 -69°,0.00
2,F1-C2-C5-C6 -72°,1.04